## Geometry, calculated (gas phase, Å, at the energy minimum)

30
C11H17OP
H 0.876 1.148 1.700
C 1.255 0.602 -1.663
H 1.665 -0.248 -2.206
C -1.446 3.585 1.310
C -1.978 3.184 0.089
H -1.897 1.749 -1.502
H 1.369 -4.690 0.368
H 2.384 -3.364 0.931
H 0.854 1.317 -2.387
H -1.541 -2.495 -1.446
C -0.444 1.306 0.012
H -1.834 4.460 1.811
C -1.478 2.057 -0.552
P 0.787 -2.608 -0.734
O 2.338 1.167 -0.947
C 1.364 -3.643 0.668
H 2.016 1.957 -0.506
C -0.974 -3.135 -0.770
H 0.001 3.150 2.833
H -2.783 3.747 -0.363
C -0.416 2.848 1.883
H 0.726 -3.529 1.546
H -0.671 -0.248 -1.398
C 0.080 1.717 1.239
C 0.601 -1.009 0.168
H -1.036 -4.153 -1.152
H -0.089 -1.146 1.006
C 0.123 0.126 -0.742
H 1.579 -0.753 0.581
H -1.430 -3.097 0.221
SMILES: CP(C)C[C@H](CO)c1ccccc1

15
C7H5NO2
C 0.589 -0.979 -0.377
O 0.827 -2.265 -0.776
O -0.798 0.762 -0.865
H 0.318 -0.470 1.701
H 1.854 0.123 1.039
C 0.014 -2.392 -1.861
C 0.819 -0.110 0.802
C 0.107 1.167 0.217
H -1.748 3.068 2.819
H 0.062 -3.330 -2.383
C -0.336 -0.468 -1.191
C -1.223 2.529 2.070
H 0.865 1.799 -0.247
N -0.713 -1.357 -2.161
C -0.637 1.921 1.212
SMILES: C#C[C@H]1Cc2ocnc2O1

23
C8H10O5
H 1.226 -1.294 -1.519
H 0.334 3.423 -1.637
O -1.666 -1.340 -0.204
C 2.031 -1.665 -0.885
C 0.250 -2.294 0.857
C 1.591 -1.631 0.548
C -0.858 -1.277 0.693
O 2.227 -1.099 1.429
C -0.747 1.569 -0.145
H 0.095 0.046 2.091
H -1.272 3.901 -2.260
H 0.050 -3.123 0.182
H 2.921 -1.058 -1.014
O 0.280 1.046 -0.508
H 0.282 -2.630 1.893
H -1.540 -0.467 2.550
H -0.593 2.292 -2.641
O -1.338 2.595 -0.728
C -0.910 -0.159 1.716
C -1.497 1.088 1.106
O -2.437 1.692 1.548
H 2.235 -2.696 -1.176
C -0.664 3.082 -1.898
SMILES: COC(=O)C(=O)CC(=O)CC(C)=O

21
C5H13ClOSi
H -0.447 1.905 -1.148
H 3.333 0.363 -1.261
H -1.095 0.662 2.327
C -0.772 0.251 0.218
C 0.712 -0.016 0.426
O 1.214 -0.881 -0.592
Cl 3.874 -1.685 0.616
H 1.260 0.933 0.409
H -0.687 2.092 1.370
H -2.296 1.379 1.253
H -1.211 -1.723 -0.558
H -0.640 0.338 -1.943
H -1.397 -1.583 1.193
C -1.542 -1.065 0.244
C -1.236 1.149 1.361
H -2.609 -0.879 0.119
C -0.987 0.957 -1.117
Si 2.785 -0.969 -0.965
H 2.912 -1.906 -2.081
H 0.875 -0.488 1.399
H -2.046 1.167 -1.268
SMILES: CC(C)(C)CO[SiH2]Cl

31
C15H14OS
H -1.039 0.154 2.960
C -0.634 2.399 0.599
H -1.811 -3.455 -2.409
H 2.875 -2.213 -1.455
H -0.347 2.995 -1.454
C 0.248 -3.974 -2.709
H -0.282 0.579 -1.264
C -1.706 4.279 -0.271
C -0.836 3.183 -0.511
C -0.008 0.394 3.175
C 0.285 0.395 -0.359
H -1.314 -1.467 -1.031
H 0.027 -4.848 -3.304
C 0.815 -1.721 -1.188
H -2.785 5.053 1.483
C 0.829 0.918 2.026
C 0.172 1.181 0.722
C 1.858 -2.503 -1.675
H 0.709 -1.290 1.926
C -2.141 4.323 1.023
S -1.502 3.035 1.950
H -1.979 5.009 -1.017
C -0.783 -3.190 -2.210
C 1.569 -3.628 -2.433
C 1.042 -0.472 2.544
C -0.509 -2.061 -1.440
H 2.378 -4.234 -2.814
O 1.175 -0.639 -0.424
H 1.572 1.654 2.309
H 1.948 -0.660 3.099
H 0.174 0.804 4.156
SMILES: C(/Oc1ccccc1)=C(\c1cccs1)C1CC1

22
C7H11FO3
H 1.167 -1.223 -0.268
C 0.990 0.720 0.550
H 4.326 1.202 -1.130
O 1.655 1.847 0.868
H 2.390 -0.820 0.933
H 2.581 1.742 0.598
C -3.630 -0.977 -0.207
O -0.916 -1.509 0.059
O 3.782 0.835 -0.432
H 3.300 -0.942 -1.390
H 2.290 0.449 -1.831
C -2.734 -0.077 0.602
H -4.672 -0.864 0.086
C 2.807 -0.048 -1.008
H -2.949 -0.215 1.666
C -1.256 -0.387 0.401
C -0.354 0.725 0.689
F -3.536 -0.624 -1.548
H -0.801 1.648 1.031
H -3.322 -2.015 -0.117
C 1.825 -0.433 0.080
H -2.942 0.967 0.368
SMILES: O=C(/C=C(/O)CCO)CCF